Distorted molecules, calculated positions (Å), relaxed positions (Å), forces (eV/Å, ±0.009) and work on the way back, half of force times distance (eV). Atoms in the order of the SMILES, hydrogens last

## NC(=O)/C=C/[C@H](Cl)C=O

15
positions, relaxed positions, forces, work
N -2.224 -1.851 -0.937 -2.358 -1.764 -0.888 -2.706 0.495 2.350 0.260
C -1.735 -0.911 0.199 -1.723 -1.050 0.077 0.182 -3.194 -2.145 0.354
O -2.040 -0.954 1.423 -2.055 -1.088 1.246 0.757 0.254 -5.041 0.423
C -0.535 -0.303 -0.521 -0.586 -0.221 -0.419 -1.096 1.601 3.095 0.251
C 0.093 0.506 0.298 0.094 0.530 0.442 0.590 1.530 5.251 0.397
C 1.229 1.411 0.118 1.272 1.395 0.131 3.867 -1.255 -1.679 0.082
Cl 1.774 1.525 -1.676 1.640 1.503 -1.608 -0.491 -0.137 0.835 0.063
C 2.628 0.764 0.834 2.502 0.818 0.821 -1.258 -2.864 1.085 -0.005
O 2.904 0.986 2.004 2.936 1.264 1.848 -0.269 0.095 -2.807 0.228
H -3.152 -2.265 -0.570 -3.149 -2.322 -0.624 1.913 0.595 -1.436 0.025
H -2.181 -1.692 -2.030 -2.102 -1.697 -1.853 -0.043 0.232 3.484 0.306
H -0.324 -0.063 -1.519 -0.338 -0.233 -1.471 -0.415 -0.973 -1.744 0.044
H -0.236 0.504 1.484 -0.200 0.510 1.487 0.767 -0.122 -3.043 0.009
H 1.239 2.443 0.388 1.119 2.406 0.499 -0.757 0.434 0.641 0.073
H 3.085 -0.324 0.244 2.948 -0.053 0.313 -1.040 3.308 1.154 0.559

Sum of the work: 3.069 eV. Energy above the relaxed shape: 3.382 eV

## C#CCCC=C=CC#CC

20
positions, relaxed positions, forces, work
C -2.446 1.705 -3.232 -2.446 1.715 -3.242 0.103 0.101 -0.042 0.001
C -2.235 0.705 -2.607 -2.246 0.710 -2.608 -0.278 -0.502 0.247 0.000
C -2.004 -0.514 -1.858 -1.963 -0.509 -1.852 1.785 -0.442 -0.220 0.035
C -0.507 -0.982 -2.018 -0.502 -0.956 -1.991 -0.218 1.198 1.351 0.033
C 0.456 0.073 -1.433 0.456 0.078 -1.466 -2.177 0.827 -3.181 0.055
C 1.258 -0.136 -0.476 1.268 -0.130 -0.466 3.025 -0.738 3.641 0.031
C 2.116 -0.360 0.560 2.095 -0.361 0.532 -1.576 0.371 -2.370 0.050
C 1.780 -0.079 1.894 1.763 -0.133 1.902 -0.332 -0.167 1.582 0.014
C 1.533 0.027 3.083 1.519 0.049 3.071 0.126 0.152 -0.872 0.006
C 1.225 0.265 4.487 1.217 0.279 4.480 -0.461 0.744 0.213 0.006
H -2.589 2.591 -3.767 -2.635 2.601 -3.796 -0.135 0.567 -0.361 0.011
H -2.183 -0.360 -0.808 -2.191 -0.339 -0.799 -0.210 0.095 0.414 0.004
H -2.606 -1.333 -2.202 -2.621 -1.305 -2.203 -0.578 -0.185 -0.210 0.002
H -0.293 -1.151 -3.056 -0.290 -1.143 -3.045 0.148 -0.029 -0.507 -0.003
H -0.339 -1.891 -1.457 -0.362 -1.891 -1.450 -0.170 -0.344 -0.001 0.002
H 0.415 1.070 -1.945 0.439 1.054 -1.938 0.160 -0.892 0.555 0.011
H 3.075 -0.793 0.342 3.087 -0.741 0.314 0.279 0.018 -0.055 0.003
H 0.729 1.257 4.622 0.719 1.238 4.614 0.128 -0.841 -0.208 0.008
H 0.585 -0.528 4.900 0.563 -0.500 4.868 0.246 0.338 -0.092 0.003
H 2.140 0.344 5.065 2.130 0.284 5.073 0.135 -0.269 0.120 0.008

Sum of the work: 0.280 eV. Energy above the relaxed shape: 0.284 eV

## C/N=N/Cc1ccc(OC)cc1

24
positions, relaxed positions, forces, work
C -1.041 -2.806 -3.392 -1.019 -2.814 -3.367 -0.064 -1.782 1.230 0.022
N -1.132 -2.696 -1.896 -1.118 -2.720 -1.913 1.507 -3.540 -1.882 0.069
N -1.635 -1.685 -1.530 -1.627 -1.652 -1.543 -1.851 3.450 0.703 0.045
C -1.720 -1.543 -0.073 -1.690 -1.545 -0.074 1.534 0.986 -0.345 0.022
C -0.663 -0.519 0.371 -0.677 -0.539 0.392 -1.716 -2.306 -0.648 0.028
C -1.052 0.726 0.652 -1.029 0.772 0.676 -0.218 4.044 0.981 0.102
C -0.132 1.714 1.077 -0.079 1.708 1.085 2.368 -2.143 -0.072 0.069
C 1.250 1.329 1.216 1.252 1.322 1.205 -0.685 -0.383 -0.472 0.003
O 2.254 2.171 1.589 2.259 2.145 1.597 -0.139 -0.829 -0.065 0.010
C 1.898 3.476 1.915 1.908 3.476 1.918 -0.237 -0.362 0.016 -0.001
C 1.669 0.007 0.923 1.622 0.006 0.916 -3.603 0.584 -0.316 0.085
C 0.637 -0.888 0.518 0.666 -0.908 0.514 3.518 -1.282 0.083 0.064
H -1.548 -3.753 -3.710 -1.531 -3.723 -3.679 0.272 0.892 0.401 0.022
H -1.446 -1.957 -3.872 -1.444 -1.939 -3.856 -0.409 0.914 -0.490 0.004
H 0.006 -2.953 -3.602 0.035 -2.923 -3.621 0.353 0.137 -0.215 0.009
H -2.696 -1.180 0.159 -2.696 -1.207 0.173 -0.648 0.170 0.177 -0.001
H -1.506 -2.472 0.386 -1.508 -2.526 0.369 -0.005 -1.082 0.513 0.025
H -2.078 1.081 0.578 -2.062 1.080 0.581 0.030 -0.452 -0.133 0.000
H -0.356 2.711 1.328 -0.390 2.718 1.301 -0.776 0.873 0.095 0.015
H 2.776 3.955 2.213 2.830 3.967 2.213 1.445 0.748 0.277 0.044
H 1.241 3.523 2.753 1.199 3.509 2.746 -0.826 -0.088 0.553 0.016
H 1.491 3.977 1.072 1.482 3.993 1.055 -0.532 0.571 -0.738 0.013
H 2.668 -0.283 1.027 2.661 -0.273 1.017 1.242 -0.362 0.117 -0.007
H 0.959 -1.947 0.293 0.960 -1.926 0.290 -0.561 1.241 0.231 0.012

Sum of the work: 0.671 eV. Energy above the relaxed shape: 0.666 eV

## C=C[C@H](S/C=C/C#CC)c1ccc(C)cc1

32
positions, relaxed positions, forces, work
C -0.840 2.606 -0.598 -0.840 2.606 -0.598 -0.031 -0.031 0.051 0.000
C -0.400 1.412 -0.992 -0.400 1.412 -0.992 0.150 -0.022 -0.015 0.000
C -0.448 0.191 -0.130 -0.448 0.191 -0.130 -0.296 -0.432 -0.294 0.000
S 1.186 -0.510 0.227 1.245 -0.369 0.309 1.154 2.700 1.635 0.291
C 1.839 1.033 1.157 1.839 1.033 1.157 -0.194 -1.794 -0.783 0.000
C 2.734 0.939 2.155 2.734 0.939 2.155 -0.181 -0.239 -0.223 0.000
C 3.310 2.082 2.778 3.310 2.082 2.778 -0.028 0.107 0.079 0.000
C 3.807 3.039 3.325 3.807 3.039 3.325 -0.046 -0.084 -0.046 0.000
C 4.400 4.201 3.978 4.400 4.201 3.978 0.031 0.029 -0.004 0.000
C -1.131 -0.971 -0.804 -1.131 -0.971 -0.804 -0.515 0.036 -0.160 0.000
C -2.304 -1.499 -0.272 -2.304 -1.499 -0.272 0.013 -0.006 -0.035 0.000
C -2.952 -2.558 -0.896 -2.952 -2.558 -0.896 -0.024 -0.038 0.023 0.000
C -2.443 -3.123 -2.064 -2.443 -3.123 -2.064 -0.027 -0.028 -0.006 0.000
C -3.124 -4.293 -2.716 -3.124 -4.293 -2.716 0.018 0.017 -0.021 0.000
C -1.269 -2.590 -2.594 -1.269 -2.590 -2.594 0.011 0.010 0.033 0.000
C -0.619 -1.530 -1.975 -0.619 -1.530 -1.975 -0.025 0.005 -0.030 0.000
H -0.791 3.467 -1.247 -0.791 3.467 -1.247 -0.013 0.014 -0.025 0.000
H -1.269 2.746 0.387 -1.269 2.746 0.387 0.020 0.006 -0.011 0.000
H 0.032 1.285 -1.978 0.032 1.285 -1.978 -0.008 -0.001 0.009 0.000
H -0.966 0.421 0.802 -0.966 0.421 0.802 0.113 -0.040 0.026 0.000
H 1.504 1.999 0.799 1.504 1.999 0.799 -0.118 -0.199 -0.179 0.000
H 3.050 -0.036 2.507 3.050 -0.036 2.507 0.033 0.007 -0.008 0.000
H 4.850 4.868 3.245 4.850 4.868 3.245 -0.009 -0.014 0.014 0.000
H 5.174 3.895 4.680 5.174 3.895 4.680 -0.004 -0.003 -0.005 0.000
H 3.646 4.761 4.529 3.646 4.761 4.529 -0.005 -0.004 -0.003 0.000
H -2.716 -1.076 0.635 -2.716 -1.076 0.635 -0.009 0.009 0.006 0.000
H -3.866 -2.952 -0.468 -3.866 -2.952 -0.468 0.023 0.006 -0.013 0.000
H -4.201 -4.256 -2.561 -4.201 -4.256 -2.561 -0.012 -0.001 0.003 0.000
H -2.760 -5.233 -2.301 -2.760 -5.233 -2.301 0.001 -0.006 0.007 0.000
H -2.933 -4.310 -3.788 -2.933 -4.310 -3.788 -0.005 0.001 0.011 0.000
H -0.857 -3.010 -3.502 -0.857 -3.010 -3.502 0.004 -0.005 -0.014 0.000
H 0.297 -1.140 -2.400 0.297 -1.140 -2.400 -0.021 0.001 -0.017 0.000

Sum of the work: 0.291 eV. Energy above the relaxed shape: 0.326 eV

## O=C/C=C\C=N/F

11
positions, relaxed positions, forces, work
O 1.155 -0.485 1.870 1.155 -0.485 1.870 0.087 -0.044 0.200 0.000
C -0.039 -0.286 1.910 -0.039 -0.286 1.910 -0.081 0.016 -0.059 0.000
C -0.894 0.038 0.747 -0.894 0.038 0.747 0.017 0.002 0.003 0.000
C -0.496 0.166 -0.533 -0.496 0.166 -0.533 0.157 -0.058 0.241 0.000
C 0.874 0.003 -0.995 0.874 0.003 -0.995 3.313 -0.938 2.500 0.000
N 1.284 0.117 -2.204 1.284 0.117 -2.204 0.306 -0.119 0.445 0.000
F 0.203 0.429 -3.056 0.203 0.429 -3.056 -0.193 0.049 -0.110 0.000
H -0.576 -0.341 2.871 -0.576 -0.341 2.871 0.007 0.003 -0.005 0.000
H -1.942 0.185 0.973 -1.942 0.185 0.973 0.000 -0.004 0.006 0.000
H -1.230 0.408 -1.285 -1.230 0.408 -1.285 0.017 0.003 -0.053 0.000
H 1.901 -0.307 -0.089 1.664 -0.236 -0.299 -3.630 1.092 -3.167 0.801

Sum of the work: 0.801 eV. Energy above the relaxed shape: 1.072 eV